Conformers, computed (isolated molecules, atoms numbered as in the SMILES, hydrogens last, ±0.004 eV):

**C[C@H]1[C@@H](N(C)C)CO[C@H]1NO**

conformer	shape	ΔE (eV)
1	C2-C3-N4-C5 -65°; O8-C9-N10-O11 45°; C9-N10-O11-H27 -43°; hydrogen bond O11-H···O8 2.09 Å	0.000
2	C2-C3-N4-C5 142°; O8-C9-N10-O11 -54°; C9-N10-O11-H27 48°; hydrogen bond O11-H···O8 2.17 Å	0.015
3	C2-C3-N4-C5 -64°; O8-C9-N10-O11 174°; C9-N10-O11-H27 124°	0.043
4	C2-C3-N4-C5 174°; O8-C9-N10-O11 -158°; C9-N10-O11-H27 -127°	0.046
5	C2-C3-N4-C5 -65°; O8-C9-N10-O11 -78°; C9-N10-O11-H27 105°	0.057

**C[C@@H]1[C@@H](N(C)C)CO[C@H]1NO**

conformer	shape	ΔE (eV)
1	C2-C3-N4-C5 -59°; O8-C9-N10-O11 66°; C9-N10-O11-H27 -31°; hydrogen bond O11-H···N4 2.16 Å	0.000
2	C2-C3-N4-C5 -58°; O8-C9-N10-O11 -60°; C9-N10-O11-H27 -123°; hydrogen bond N10-H···N4 2.29 Å	0.022
3	C2-C3-N4-C5 59°; O8-C9-N10-O11 51°; C9-N10-O11-H27 -49°; hydrogen bond O11-H···O8 2.16 Å	0.026
4	C2-C3-N4-C5 69°; O8-C9-N10-O11 58°; C9-N10-O11-H27 130°	0.034
5	C2-C3-N4-C5 -170°; O8-C9-N10-O11 -64°; C9-N10-O11-H27 -125°	0.092

**C=C(CS(=O)(=O)c1nc(C(=O)OC)[nH]c1SC(C)=O)B(O)O**

conformer	shape	ΔE (eV)
1	C1-C2-C3-S4 -108°; C2-C3-S4-O5 165°; C3-S4-C7-N8 -97°; N8-C9-C10-O11 179°; C9-C10-O12-C13 -180°; hydrogen bond O21-H···O6 1.84 Å	0.000
2	C1-C2-C3-S4 -86°; C2-C3-S4-O5 -167°; C3-S4-C7-N8 -46°; N8-C9-C10-O11 8°; C9-C10-O12-C13 -177°; hydrogen bond O21-H···O19 1.96 Å	0.004
3	C1-C2-C3-S4 102°; C2-C3-S4-O5 69°; C3-S4-C7-N8 31°; N8-C9-C10-O11 -180°; C9-C10-O12-C13 180°; hydrogen bond O21-H···O5 1.85 Å	0.105
4	C1-C2-C3-S4 76°; C2-C3-S4-O5 -63°; C3-S4-C7-N8 23°; N8-C9-C10-O11 -8°; C9-C10-O12-C13 179°	0.212
5	C1-C2-C3-S4 84°; C2-C3-S4-O5 -50°; C3-S4-C7-N8 -57°; N8-C9-C10-O11 -175°; C9-C10-O12-C13 -177°	0.312

**C[C@](CS(N)(=O)=O)(NS(=O)(=O)[C@H]1CCCCCS1)[C@H]1CCCO1**

conformer	shape	ΔE (eV)
1	C1-C2-C3-S4 -178°; C2-C3-S4-N5 -78°; C3-S4-N5-H29 85°; C1-C2-N8-S9 8°; C2-N8-S9-O10 -159°; hydrogen bond N5-H···O23 1.99 Å; hydrogen bond N8-H···O7 2.03 Å	0.000
2	C1-C2-C3-S4 -175°; C2-C3-S4-N5 161°; C3-S4-N5-H29 -103°; C1-C2-N8-S9 19°; C2-N8-S9-O10 -157°; hydrogen bond N8-H···O6 2.25 Å	0.087
3	C1-C2-C3-S4 165°; C2-C3-S4-N5 45°; C3-S4-N5-H29 -93°; C1-C2-N8-S9 -56°; C2-N8-S9-O10 -90°; hydrogen bond N5-H···O23 2.08 Å	0.203
4	C1-C2-C3-S4 -40°; C2-C3-S4-N5 -131°; C3-S4-N5-H29 -70°; C1-C2-N8-S9 89°; C2-N8-S9-O10 167°; hydrogen bond N5-H···O11 2.05 Å; hydrogen bond N8-H···O23 2.18 Å	0.205
5	C1-C2-C3-S4 45°; C2-C3-S4-N5 -79°; C3-S4-N5-H29 -106°; C1-C2-N8-S9 159°; C2-N8-S9-O10 -149°	0.217

**C[C@](CS(N)(=O)=O)(NS(=O)(=O)[C@H]1CCCCCS1)[C@@H]1CCCO1**

conformer	shape	ΔE (eV)
1	C1-C2-C3-S4 68°; C2-C3-S4-N5 -176°; C3-S4-N5-H29 112°; C1-C2-N8-S9 54°; C2-N8-S9-O10 33°; hydrogen bond N8-H···O23 2.17 Å	0.000
2	C1-C2-C3-S4 -61°; C2-C3-S4-N5 -135°; C3-S4-N5-H29 78°; C1-C2-N8-S9 176°; C2-N8-S9-O10 -72°; hydrogen bond N5-H···O10 2.19 Å; hydrogen bond N8-H···O6 2.00 Å	0.042
3	C1-C2-C3-S4 -50°; C2-C3-S4-N5 -165°; C3-S4-N5-H29 111°; C1-C2-N8-S9 -73°; C2-N8-S9-O10 62°; hydrogen bond N8-H···O7 2.09 Å	0.063
4	C1-C2-C3-S4 -175°; C2-C3-S4-N5 116°; C3-S4-N5-H29 -57°; C1-C2-N8-S9 58°; C2-N8-S9-O10 -54°; hydrogen bond N5-H···O11 1.99 Å; hydrogen bond N8-H···O7 2.02 Å	0.101
5	C1-C2-C3-S4 -177°; C2-C3-S4-N5 159°; C3-S4-N5-H29 -95°; C1-C2-N8-S9 53°; C2-N8-S9-O10 49°; hydrogen bond N8-H···O6 2.10 Å	0.154

**C[C@](CS(N)(=O)=O)(NS(=O)(=O)[C@@H]1CCCCCS1)[C@@H]1CCCO1**

conformer	shape	ΔE (eV)
1	C1-C2-C3-S4 -60°; C2-C3-S4-N5 -129°; C3-S4-N5-H29 -72°; C1-C2-N8-S9 174°; C2-N8-S9-O10 -73°; hydrogen bond N5-H···O10 2.08 Å; hydrogen bond N8-H···O6 2.12 Å	0.000
2	C1-C2-C3-S4 169°; C2-C3-S4-N5 41°; C3-S4-N5-H29 -67°; C1-C2-N8-S9 27°; C2-N8-S9-O10 -175°; hydrogen bond N5-H···O23 2.08 Å	0.072
3	C1-C2-C3-S4 -166°; C2-C3-S4-N5 135°; C3-S4-N5-H29 155°; C1-C2-N8-S9 67°; C2-N8-S9-O10 -101°; hydrogen bond N5-H···O11 2.29 Å	0.080
4	C1-C2-C3-S4 -51°; C2-C3-S4-N5 -168°; C3-S4-N5-H29 111°; C1-C2-N8-S9 -70°; C2-N8-S9-O10 18°; hydrogen bond N8-H···O6 2.06 Å	0.113
5	C1-C2-C3-S4 169°; C2-C3-S4-N5 41°; C3-S4-N5-H29 134°; C1-C2-N8-S9 11°; C2-N8-S9-O10 -175°; hydrogen bond N5-H···O23 2.17 Å	0.122